Calculated positions (Å) and forces (eV/Å, ±0.009), a distorted molecule. Atoms in the order of the SMILES, hydrogens last

## C=CCC[C@](C)(N)C#N

Energy above the relaxed shape: 4.969 eV

C1: at (1.809, -0.495, 3.020); force (-2.267, -3.722, -6.014)
C2: at (0.485, -0.314, 2.485); force (5.047, 1.632, -0.090)
C3: at (0.098, -0.470, 1.010); force (-1.814, -8.372, 4.614)
C4: at (-0.002, 0.603, 0.146); force (-6.200, 4.044, 0.902)
C5: at (-0.697, 0.324, -1.175); force (5.206, 3.246, -0.941)
C6: at (0.275, -0.532, -1.896); force (-1.629, -5.477, -5.027)
N7: at (-0.805, 1.657, -1.823); force (5.370, -9.078, -8.995)
C8: at (-1.886, -0.308, -1.079); force (-9.686, -3.301, 2.796)
N9: at (-3.003, -0.682, -0.776); force (4.980, 1.390, -1.692)
H10: at (2.078, -0.258, 3.980); force (0.540, 0.660, 2.099)
H11: at (2.560, -1.302, 2.371); force (-2.071, 2.546, 2.045)
H12: at (0.016, 0.500, 2.980); force (-1.188, 0.283, 0.722)
H13: at (-1.004, -0.975, 1.149); force (2.294, 0.910, -0.618)
H14: at (0.737, -1.386, 0.661); force (-0.911, 1.763, 0.111)
H15: at (0.872, 1.083, 0.144); force (3.399, 2.126, -1.313)
H16: at (-0.792, 1.423, 0.638); force (1.983, -1.756, -0.686)
H17: at (0.316, -1.721, -1.622); force (-0.007, 3.196, 0.206)
H18: at (1.222, -0.151, -2.100); force (1.596, 0.842, 0.458)
H19: at (-0.089, -0.789, -3.069); force (0.451, 1.085, 2.710)
H20: at (-1.238, 2.270, -1.406); force (-5.892, 7.535, 5.601)
H21: at (-1.138, 1.545, -2.872); force (0.797, 0.448, 3.115)

Bond to hydrogen, length, relaxed length, force on H away from its neighbour:
C1–H10 1.025 1.080 2.261
C1–H11 1.279 1.082 -3.859
C2–H12 1.062 1.084 1.078
C3–H13 1.220 1.094 -2.519
C3–H14 1.170 1.091 -1.911
C4–H15 0.997 1.091 4.005
C4–H16 1.240 1.095 -2.696
C6–H17 1.221 1.087 -3.067
C6–H18 1.041 1.089 1.670
C6–H19 1.255 1.089 -2.886
N7–H20 0.859 1.012 11.072
N7–H21 1.106 1.013 -3.239